**Electron affinities of radicals, calculated (gas phase, 298.15 K, machine-learned potential, ±3 kJ/mol)**

| radical | anion | electron affinity (kJ/mol) |
| --- | --- | --- |
| c1nc2c(o1)[N]CO2 | c1nc2c(o1)[N-]CO2 | 112.6 |
| [NH]C(=O)c1cc([N+](=O)[O-])on1 | [NH-]C(=O)c1cc([N+](=O)[O-])on1 | 370.1 |
| [NH]S(=O)(=O)c1ncn[nH]1 | [NH-]S(=O)(=O)c1ncn[nH]1 | 386.4 |
| NS(=O)(=O)C1=NC=N[N]1 | NS(=O)(=O)c1ncn[n-]1 | 419.0 |
| [O]C(Cc1ccccc1)c1ccc(F)cc1 | [O-]C(Cc1ccccc1)c1ccc(F)cc1 | 249.4 |
| O=C([N]c1cc2nonc2cn1)NC12CCCCCC1OCCC2 | O=C([N-]c1cc2nonc2cn1)NC12CCCCCC1OCCC2 | 315.3 |
| O=C([N]C12CCCCCC1OCCC2)Nc1cc2nonc2cn1 | O=C([N-]C12CCCCCC1OCCC2)Nc1cc2nonc2cn1 | 329.0 |
| [CH2]C(=O)Nc1nc2ccc(C(C)(C)C)cc2[nH]1 | [CH2-]C(=O)Nc1nc2ccc(C(C)(C)C)cc2[nH]1 | 240.7 |
| CC(=O)[N]c1nc2ccc(C(C)(C)C)cc2[nH]1 | CC(=O)[N-]c1nc2ccc(C(C)(C)C)cc2[nH]1 | 298.4 |
| CC(=O)NC1=Nc2ccc(C(C)(C)C)cc2[N]1 | CC(=O)Nc1nc2ccc(C(C)(C)C)cc2[n-]1 | 303.1 |